A molecule relaxed and distorted: calculated positions (pm); atoms in the order of the SMILES, hydrogens last

CC(=O)Cc1cccc(P(=O)(O)O)c1

Relaxed:
Positions:
C1 -7.3 141.0 -307.7
C2 -91.1 16.4 -297.9
O3 -93.1 -67.8 -384.7
C4 -171.4 -1.1 -169.9
C5 -80.9 -52.1 -60.5
C6 -27.5 -180.7 -68.6
C7 58.9 -228.0 29.6
C8 93.6 -147.2 137.0
C9 41.0 -18.3 145.8
P10 80.3 90.5 281.1
O11 12.9 220.0 276.8
O12 52.7 9.3 415.6
O13 238.6 89.9 276.8
C14 -45.8 28.7 47.3
H15 56.2 136.6 -395.5
H16 53.2 152.5 -217.8
H17 -72.8 228.0 -313.8
H18 -215.2 94.2 -140.0
H19 -251.1 -72.3 -190.3
H20 -53.6 -243.5 -152.7
H21 99.3 -328.0 21.9
H22 160.9 -183.8 213.4
H23 -30.0 37.8 455.7
H24 277.5 148.9 342.2
H25 -85.5 129.0 56.2

46 zJ higher:
Positions:
C1 -7.3 141.0 -307.7
C2 -91.1 16.4 -297.9
O3 -93.1 -67.8 -384.7
C4 -171.4 -1.1 -169.9
C5 -80.9 -52.1 -60.5
C6 -27.5 -180.7 -68.6
C7 62.2 -236.0 29.0
C8 93.6 -147.2 137.0
C9 41.0 -18.3 145.8
P10 80.3 90.5 281.1
O11 12.9 220.0 276.8
O12 52.7 9.3 415.6
O13 238.6 89.9 276.8
C14 -45.8 28.7 47.3
H15 56.2 136.6 -395.5
H16 53.2 152.5 -217.8
H17 -72.8 228.0 -313.8
H18 -215.2 94.2 -140.0
H19 -251.1 -72.3 -190.3
H20 -53.6 -243.5 -152.7
H21 99.3 -328.0 21.9
H22 160.9 -183.8 213.4
H23 -30.0 37.8 455.7
H24 277.5 148.9 342.2
H25 -85.5 129.0 56.2